# Heats of reaction (computed, gas phase, 298.15 K, machine-learned potential, ±3 kJ/mol)

reaction: type; heat of reaction (kJ/mol); ΔG (kJ/mol)
- ON=CCC1CCCN1 + [H][H] -> ONCCC1CCCN1: hydrogenation of the C=N bond; -59; -21
- ON=CCC1CCCN1 + C -> CC1CCCN1 + CC=NO: exchange of groups with methane; 11; 1
- ON=CCCC1CSCSC1F + C -> CC1CSCSC1F + CCC=NO: exchange of groups with methane; 11; -2
- ON=CCCC1CSCSC1F + C -> CC=NO + CCC1CSCSC1F: exchange of groups with methane; 11; -1
- ON=CCOc1ncncn1 + [H][H] -> ONCCOc1ncncn1: hydrogenation of the C=N bond; -75; -34
- ON=CCOc1ncncn1 + O[N+](=O)[O-] -> O=[N+]([O-])c1ncnc(OCC=NO)n1 + O: nitration of the aromatic ring with nitric acid; -96; -89